## Computed geometry (isolated molecules, Å, at the energy minimum)

17
C5H9NO2
H 0.52 2.22 -1.29
H -2.12 -0.80 -0.54
H -0.33 -0.89 1.92
C 1.28 0.27 0.15
C -0.60 -1.21 0.92
N 1.91 0.71 -1.02
H -2.60 -0.44 1.12
H -0.91 -2.26 0.99
C 0.62 -1.09 0.01
O 1.35 0.87 1.19
H 1.93 2.08 -2.52
H 1.37 -1.83 0.27
H 0.35 -1.25 -1.03
C 1.43 1.72 -1.63
C -1.77 -0.39 0.41
H -1.01 1.32 0.92
O -1.42 0.96 0.13

Structure: C=NC(=O)CCCO

19
C5H11NOSi
H 0.87 -0.46 -2.60
C -0.12 1.16 -0.41
H -3.34 -0.07 -0.95
H 1.03 -2.12 2.44
C 0.59 -0.61 0.99
H 2.58 0.71 -1.25
H -1.70 1.46 -1.88
C 0.59 -1.13 2.39
H -2.20 -0.49 0.44
H 1.05 1.87 -2.60
C -1.48 0.91 -0.97
C -2.39 0.07 -0.46
H -0.44 -1.17 2.76
H 1.14 -0.45 3.03
N 1.09 -1.13 -0.05
H 1.53 -2.02 0.13
Si 1.19 0.67 -1.72
O -0.00 0.59 0.91
H 0.00 2.23 -0.25

Structure: C=C[C@H]([SiH3])OC(C)=N

32
C9H15N5O3
H 0.04 -2.53 -0.17
C -1.11 1.29 1.97
H -1.65 2.01 -0.67
C 3.69 -0.97 -0.94
N -0.86 -0.69 -1.95
C -1.71 -0.56 0.36
H -2.25 -0.47 2.42
O 2.47 -2.63 -0.36
H -2.09 -1.59 0.32
N -2.73 0.28 -0.25
H -0.18 1.57 1.47
H 0.10 0.40 -0.46
C -1.38 -0.20 1.81
C -2.51 1.72 -0.06
N 2.41 -0.46 -0.80
H -2.05 3.18 1.46
H 4.65 0.31 -2.31
H -0.96 1.53 3.03
O -1.17 -1.82 -2.31
H 5.00 0.66 -0.62
N 3.80 -2.24 -0.69
O -0.85 0.30 -2.64
H 5.74 -0.75 -1.40
H -3.63 0.02 0.11
N 0.43 -1.60 -0.12
C 1.75 -1.52 -0.45
H -3.17 1.92 1.98
C -0.44 -0.54 -0.49
C -2.26 2.11 1.40
H -0.54 -0.79 2.17
C 4.85 -0.14 -1.34
H -3.37 2.24 -0.46

Structure: Cc1noc(N[C@H]([C@H]2CCCCN2)[N+](=O)[O-])n1

25
C7H12ClNO3S
C -0.25 -0.47 -0.36
H 1.33 0.09 -1.74
H -0.63 -2.49 0.17
O 1.92 -2.03 0.81
C -0.03 1.52 1.26
C -0.36 0.96 0.10
C 2.21 -0.93 -0.04
H -0.16 2.58 1.41
Cl -1.87 -1.28 1.72
H 2.35 -0.02 0.56
N -2.56 1.52 -1.27
C -0.44 -1.56 0.70
H 3.15 -1.16 -0.54
C 0.78 -1.79 1.59
H -3.21 2.07 -0.73
H -2.82 1.44 -2.25
S -1.01 2.06 -1.13
H -1.05 -0.61 -1.10
H 0.61 -2.67 2.20
C 1.10 -0.73 -1.06
H 1.02 -1.65 -1.65
O -1.01 3.39 -0.60
H 0.94 -0.93 2.26
H 0.36 0.93 2.08
O -0.38 1.76 -2.38

Structure: C=C([C@H]1CCOC[C@H]1Cl)S(N)(=O)=O